**Proton affinities, computed (gas phase, 298.15 K, machine-learned potential, ±0.5 kcal/mol)**

**CC=CCP(=O)(OC)OC**

| ion formed | atom | proton affinity (kcal/mol) |
| --- | --- | --- |
| CC=CCP(=[OH+])(OC)OC | O | 216.1 |
| CC=CCP(=O)(OC)[OH+]C | O | 187.4 |

**C=CC=CC(=O)CF**

| ion formed | atom | proton affinity (kcal/mol) |
| --- | --- | --- |
| C=CC=CC(=[OH+])CF | O | 204.4 |

**O=Cc1nccc(S)n1**

| ion formed | atom | proton affinity (kcal/mol) |
| --- | --- | --- |
| O=Cc1nc(S)cc[nH+]1 | N | 216.7 |
| O=Cc1nccc(S)[nH+]1 | N | 212.0 |
| [OH+]=Cc1nccc(S)n1 | O | 197.1 |
| O=Cc1nccc([SH2+])n1 | S | 173.7 |

**CC1NC1OC(F)(F)F**

| ion formed | atom | proton affinity (kcal/mol) |
| --- | --- | --- |
| CC1[NH2+]C1OC(F)(F)F | N | 208.8 |
| CC1NC1[OH+]C(F)(F)F | O | 169.2 |

**Cc1ccc(C=CCOO)cc1**

| ion formed | atom | proton affinity (kcal/mol) |
| --- | --- | --- |
| Cc1ccc(C=CC[OH+]O)cc1 | O | 189.6 |

**COC1(NC(C)=O)CC(N)CS1**

| ion formed | atom | proton affinity (kcal/mol) |
| --- | --- | --- |
| COC1(NC(C)=O)CC([NH3+])CS1 | N | 236.2 |
| COC1(NC(C)=[OH+])CC(N)CS1 | O | 222.5 |
| COC1(NC(C)=O)CC(N)C[SH+]1 | S | 211.4 |

**C=CC1CCCC(CN)C1**

| ion formed | atom | proton affinity (kcal/mol) |
| --- | --- | --- |
| C=CC1CCCC(C[NH3+])C1 | N | 223.6 |

**C=CC1CC1c1ccc(N)cc1**

| ion formed | atom | proton affinity (kcal/mol) |
| --- | --- | --- |
| C=CC1CC1c1ccc([NH3+])cc1 | N | 213.9 |

**C=Cc1nccc(F)n1**

| ion formed | atom | proton affinity (kcal/mol) |
| --- | --- | --- |
| C=Cc1nc(F)cc[nH+]1 | N | 214.3 |
| C=Cc1nccc(F)[nH+]1 | N | 207.4 |

**CC(=O)ON1CCC(Cl)CC1=O**

| ion formed | atom | proton affinity (kcal/mol) |
| --- | --- | --- |
| CC(=O)ON1CCC(Cl)CC1=[OH+] | O | 212.8 |

**CC(=O)C(C)CCBr**

| ion formed | atom | proton affinity (kcal/mol) |
| --- | --- | --- |
| CC(=[OH+])C(C)CCBr | O | 202.1 |